# Enthalpies of homolysis of C=C(C)C1COCO1 (calculated, gas phase, 298.15 K, from a machine-learned potential, ±0.5 kcal/mol)

bond  radicals formed                          enthalpy of homolysis (kcal/mol)
C-H   [CH]=C(C)C1COCO1 + hydrogen atom ([H])   112.3
C-C   C=[C]C1COCO1 + methyl radical ([CH3])    101.6
C-C   C=[C]C + [CH]1COCO1                      95.6
C-H   C=C(C)C1[CH]OCO1 + hydrogen atom ([H])   94.9
C-H   C=C(C)C1CO[CH]O1 + hydrogen atom ([H])   93.7
C-H   [CH2]C(=C)C1COCO1 + hydrogen atom ([H])  89.4
C-H   C=C(C)[C]1COCO1 + hydrogen atom ([H])    81.4